Conformers (computed, isolated molecules, atoms numbered as in the SMILES, hydrogens last, from a machine-learned potential, ±0.1 kcal/mol)

FC(F)[C@H]1NCCCC[C@H]2CCC[C@H]21

| conformer | shape | energy above the lowest (kcal/mol) |
| --- | --- | --- |
| 1 | F1-C2-C4-N5 180° | 0.00 |
| 2 | F1-C2-C4-N5 -55° | 1.02 |
| 3 | F1-C2-C4-N5 -62° | 2.38 |
| 4 | F1-C2-C4-N5 177° | 3.04 |
| 5 | F1-C2-C4-N5 61° | 4.14 |

FC(F)[C@H]1NCCCC[C@H]2CCC[C@@H]21

| conformer | shape | energy above the lowest (kcal/mol) |
| --- | --- | --- |
| 1 | F1-C2-C4-N5 58° | 0.00 |
| 2 | F1-C2-C4-N5 -63° | 0.10 |
| 3 | F1-C2-C4-N5 158° | 0.47 |
| 4 | F1-C2-C4-N5 171° | 1.05 |
| 5 | F1-C2-C4-N5 167° | 1.57 |

FC(F)[C@H]1NCCCC[C@@H]2CCC[C@H]21

| conformer | shape | energy above the lowest (kcal/mol) |
| --- | --- | --- |
| 1 | F1-C2-C4-N5 180° | 0.00 |
| 2 | F1-C2-C4-N5 -55° | 1.44 |
| 3 | F1-C2-C4-N5 68° | 2.09 |
| 4 | F1-C2-C4-N5 50° | 2.46 |
| 5 | F1-C2-C4-N5 -86° | 3.83 |